**Isomers, computed (isolated molecules, 298.15 K, ±0.013 eV)**

C15H18OS:

isomer: relative enthalpy (eV)
C=C[C@@H](CC(C)=O)S/C=C\c1ccc(C)cc1: 0.042
C=C[C@@H](CC(C)=O)S/C=C/c1ccc(C)cc1: 0.000

C14H20F3N2O2PS2:

CCOCS[C@@H]1CCc2cnc(S[C@@H](OC(F)(F)F)P(C)C)nc21: 0.046
CCOCS[C@@H]1CCc2cnc(S[C@H](OC(F)(F)F)P(C)C)nc21: 0.000

C20H32N2:

CN(C)[C@@]12CCCCC[C@H]1CN(CCCc1ccccc1)C2: 0.211
CN(C)[C@@]12CCCCC[C@@H]1CN(CCCc1ccccc1)C2: 0.000

C14H19NO:

NC[C@@H]1CCC(=O)[C@@H](Cc2ccccc2)C1: 0.069
NC[C@@H]1CCC(=O)[C@H](Cc2ccccc2)C1: 0.000